Proton affinities, computed (isolated molecules, 298.15 K, ±2 kJ/mol)

O=C(O)c1cc(O)nc([N+](=O)[O-])n1

ion formed,atom,proton affinity (kJ/mol)
O=C(O)c1cc(O)nc([N+](=O)[O-])[nH+]1,N,850
O=C(O)c1cc(O)[nH+]c([N+](=O)[O-])n1,N,808
O=[N+]([O-])c1nc(O)cc(C(O)=[OH+])n1,O,785
O=C(O)c1cc([OH2+])nc([N+](=O)[O-])n1,O,629

OB(O)Nc1ncc[nH]1

ion formed,atom,proton affinity (kJ/mol)
OB(O)Nc1[nH]cc[nH+]1,N,989
OB(O)[NH2+]c1ncc[nH]1,N,831

NCc1cnc(C(N)=O)nc1

ion formed,atom,proton affinity (kJ/mol)
NCc1cnc(C(N)=O)[nH+]c1,N,948
NCc1cnc(C(N)=[OH+])nc1,O,936
NC(=O)c1ncc(C[NH3+])cn1,N,869

Cc1cc(Cc2ccccc2)n[nH]1

ion formed,atom,proton affinity (kJ/mol)
Cc1cc(Cc2ccccc2)[nH+][nH]1,N,951

COC(=O)c1ccc2cc(C#N)oc2c1

ion formed,atom,proton affinity (kJ/mol)
COC(=[OH+])c1ccc2cc(C#N)oc2c1,O,831
COC(=O)c1ccc2cc(C#[NH+])oc2c1,N,792

COC(CC#N)OC

ion formed,atom,proton affinity (kJ/mol)
COC(CC#[NH+])OC,N,816
COC(CC#N)[OH+]C,O,797

CN(C)C=CC=CB(O)O

ion formed,atom,proton affinity (kJ/mol)
C[NH+](C)C=CC=CB(O)O,N,925
CN(C)C=CC=CB(O)[OH2+],O,828

CSC(NC(=O)c1ccccc1)C(C)=O

ion formed,atom,proton affinity (kJ/mol)
CSC(NC(=[OH+])c1ccccc1)C(C)=O,O,913
C[SH+]C(NC(=O)c1ccccc1)C(C)=O,S,861

C#CCC(=O)Nc1cccc(CN)c1

ion formed,atom,proton affinity (kJ/mol)
C#CCC(=O)Nc1cccc(C[NH3+])c1,N,940
C#CCC(=[OH+])Nc1cccc(CN)c1,O,900

CCC1CC1C=COc1ccccc1

ion formed,atom,proton affinity (kJ/mol)
CCC1CC1C=C[OH+]c1ccccc1,O,803

CC#CCNC(=O)CCN

ion formed,atom,proton affinity (kJ/mol)
CC#CCNC(=O)CC[NH3+],N,971
CC#CCNC(=[OH+])CCN,O,966

C#CCC(=O)NCc1ccccc1

ion formed,atom,proton affinity (kJ/mol)
C#CCC(=[OH+])NCc1ccccc1,O,897